Bonds broken and formed (calculated, gas phase, 298.15 K, bond dissociation enthalpies in kcal/mol, ±0.6 kcal/mol)

C#CCC=Cc1cccc(CC(C)=O)c1 + water, O → C#CCC=CO + (2-oxopropyl)benzene, CC(=O)Cc1ccccc1; broken C-C in C#CCC=Cc1cccc(CC(C)=O)c1 117.8, O-H in water, O 118.6; formed C-O in C#CCC=CO 109.3, C-H in (2-oxopropyl)benzene, CC(=O)Cc1ccccc1 112.6; ΔH 236.4 - 221.9 = 14.5 kcal/mol